Bonds broken and formed (calculated, gas phase, 298.15 K, bond dissociation enthalpies in kJ/mol, ±2 kJ/mol)

O=C(O)CNC[N+](=O)[O-] + hydrogen, [H][H] → water, O + O=CCNC[N+](=O)[O-]: ΔH 20 kJ/mol
  broken: O-C in O=C(O)CNC[N+](=O)[O-] 462, H-H in hydrogen, [H][H] 435
  formed: O-H in water, O 496, C-H in O=CCNC[N+](=O)[O-] 381

CCc1csc(SC)n1 + hydrogen chloride, Cl → chloroethane, CCCl + CSc1nccs1: ΔH 42 kJ/mol
  broken: C-C in CCc1csc(SC)n1 443, Cl-H in hydrogen chloride, Cl 431
  formed: C-Cl in chloroethane, CCCl 354, C-H in CSc1nccs1 478